Vibrations of COC(=O)[C@H]1CCN[C@@H](N)C[C@]1(S)C(=O)OC, C10H18N2O4S, computed (isolated molecules, harmonic)

Harmonic vibrations (cm^-1): 30, 37, 84, 90, 105, 120, 142, 166, 169, 171, 189, 202, 213, 247, 264, 272, 284, 308, 337, 346, 353, 373, 418, 426, 445, 461, 522, 556, 616, 666, 748, 768, 790, 807, 839, 868, 877, 890, 917, 930, 960, 983, 1025, 1038, 1057, 1067, 1113, 1128, 1151, 1172, 1184, 1186, 1186, 1215, 1219, 1222, 1246, 1258, 1277, 1293, 1312, 1336, 1362, 1369, 1384, 1395, 1402, 1427, 1477, 1479, 1483, 1492, 1496, 1497, 1500, 1506, 1508, 1510, 1666, 1769, 1772, 2720, 3019, 3025, 3025, 3048, 3059, 3066, 3067, 3088, 3091, 3113, 3150, 3151, 3181, 3182, 3484, 3488, 3573
Zero-point energy: 182.6 kcal/mol
Entropy at 298.15 K (vibrations below 60 cm^-1 counted as 60): 568.6 J/(mol K)
Rotational constants (GHz): 0.480, 0.401, 0.282